## Bond dissociation enthalpy by substituent, computed (isolated molecules, 298.15 K, ±3 kJ/mol)

substituent	molecule	product	bond dissociation enthalpy (kJ/mol)
isopropenyl	C=C(C)CC(=O)CC(O)CO	[CH2]C(=C)C + O=[C]CC(O)CO	297
4-nitrophenyl	O=C(Cc1ccc([N+](=O)[O-])cc1)CC(O)CO	O=[C]CC(O)CO + [CH2]c1ccc([N+](=O)[O-])cc1	301
nitro	O=C(CC(O)CO)C[N+](=O)[O-]	O=[C]CC(O)CO + [CH2][N+](=O)[O-]	337
acetoxy	CC(=O)OCC(=O)CC(O)CO	[CH2]OC(C)=O + O=[C]CC(O)CO	348
H	CC(=O)CC(O)CO	[CH3] + O=[C]CC(O)CO	361
trimethylsilyl	C[Si](C)(C)CC(=O)CC(O)CO	[CH2][Si](C)(C)C + O=[C]CC(O)CO	363